Calculated bond lengths and angles (isolated molecules, atoms numbered as in the SMILES, hydrogens last)

**C=C[C@H]1C[C@H]2CCC[C@@H]2[C@@H]1NN**

bond: length (Å)
C1=C2: 1.333
C2-C3: 1.494
C3-C4: 1.555
C4-C5: 1.516
C5-C6: 1.519
C6-C7: 1.558
C7-C8: 1.558
C8-C9: 1.521
C9-C10: 1.525
C10-N11: 1.458
N11-N12: 1.428
C10-C3: 1.569
C9-C5: 1.519

angle: value (degrees)
C1-C2-C3: 124.9
C2-C3-C4: 112.9
C2-C3-C10: 113.3
C4-C3-C10: 106.2
C3-C4-C5: 102.6
C4-C5-C6: 125.5
C4-C5-C9: 101.8
C6-C5-C9: 102.4
C5-C6-C7: 103.1
C6-C7-C8: 106.8
C7-C8-C9: 102.3
C8-C9-C10: 126.7
C8-C9-C5: 103.0
C10-C9-C5: 104.0

**C=C[C@H]1C[C@@H]2CCC[C@H]2[C@@H]1NN**

bond: length (Å)
C1=C2: 1.333
C2-C3: 1.494
C3-C4: 1.564
C4-C5: 1.522
C5-C6: 1.519
C6-C7: 1.557
C7-C8: 1.559
C8-C9: 1.520
C9-C10: 1.516
C10-N11: 1.451
N11-N12: 1.428
C10-C3: 1.557
C9-C5: 1.520

angle: value (degrees)
C1-C2-C3: 124.6
C2-C3-C4: 114.0
C2-C3-C10: 111.9
C4-C3-C10: 105.8
C3-C4-C5: 103.7
C4-C5-C6: 125.7
C4-C5-C9: 103.3
C6-C5-C9: 102.7
C5-C6-C7: 102.8
C6-C7-C8: 106.6
C7-C8-C9: 102.9
C8-C9-C10: 126.2
C8-C9-C5: 102.5
C10-C9-C5: 101.6

**C=C[C@H]1C[C@H]2CCCCC[C@@H]21**

bond: length (Å)
C1=C2: 1.333
C2-C3: 1.485
C3-C4: 1.552
C4-C5: 1.544
C5-C6: 1.512
C6-C7: 1.528
C7-C8: 1.534
C8-C9: 1.537
C9-C10: 1.535
C10-C11: 1.516
C11-C3: 1.550
C11-C5: 1.540

angle: value (degrees)
C1-C2-C3: 125.0
C2-C3-C4: 118.9
C2-C3-C11: 118.8
C4-C3-C11: 87.1
C3-C4-C5: 88.5
C4-C5-C6: 120.8
C4-C5-C11: 87.7
C6-C5-C11: 116.0
C5-C6-C7: 112.8
C6-C7-C8: 115.9
C7-C8-C9: 114.5
C8-C9-C10: 115.6
C9-C10-C11: 112.2
C10-C11-C3: 122.0

**C=C[C@H]1C[C@@H]2CCCCC[C@H]21**

bond: length (Å)
C1=C2: 1.333
C2-C3: 1.489
C3-C4: 1.556
C4-C5: 1.543
C5-C6: 1.512
C6-C7: 1.528
C7-C8: 1.534
C8-C9: 1.537
C9-C10: 1.534
C10-C11: 1.517
C11-C3: 1.560
C11-C5: 1.540

angle: value (degrees)
C1-C2-C3: 124.4
C2-C3-C4: 112.6
C2-C3-C11: 114.3
C4-C3-C11: 86.7
C3-C4-C5: 88.9
C4-C5-C6: 120.5
C4-C5-C11: 87.8
C6-C5-C11: 116.0
C5-C6-C7: 112.9
C6-C7-C8: 115.9
C7-C8-C9: 114.6
C8-C9-C10: 115.6
C9-C10-C11: 112.2
C10-C11-C3: 123.1

**C=C[C@H]1C[C@@H]2CCCCC[C@@H]21**

bond: length (Å)
C1=C2: 1.334
C2-C3: 1.485
C3-C4: 1.548
C4-C5: 1.547
C5-C6: 1.519
C6-C7: 1.529
C7-C8: 1.526
C8-C9: 1.528
C9-C10: 1.530
C10-C11: 1.516
C11-C3: 1.552
C11-C5: 1.554

angle: value (degrees)
C1-C2-C3: 124.9
C2-C3-C4: 118.8
C2-C3-C11: 118.4
C4-C3-C11: 88.0
C3-C4-C5: 89.5
C4-C5-C6: 114.4
C4-C5-C11: 88.0
C6-C5-C11: 115.7
C5-C6-C7: 113.2
C6-C7-C8: 115.7
C7-C8-C9: 116.3
C8-C9-C10: 113.4
C9-C10-C11: 113.8
C10-C11-C3: 117.9

**C=C[C@H]1C[C@H]2CCN[C@H](C[C@H](F)Cn3nccn3)[C@@H]2O1**

bond: length (Å)
C1=C2: 1.332
C2-C3: 1.499
C3-C4: 1.541
C4-C5: 1.522
C5-C6: 1.515
C6-C7: 1.535
C7-N8: 1.463
N8-C9: 1.471
C9-C10: 1.524
C10-C11: 1.513
C11-F12: 1.398
C11-C13: 1.526
C13-N14: 1.448
N14:N15: 1.321
N15:C16: 1.334
C16:C17: 1.396
C17:N18: 1.335
C9-C19: 1.520
C19-O20: 1.416
O20-C3: 1.449
C19-C5: 1.515
N18:N14: 1.323

angle: value (degrees)
C1-C2-C3: 126.1
C2-C3-C4: 116.3
C2-C3-O20: 108.9
C4-C3-O20: 106.6
C3-C4-C5: 101.9
C4-C5-C6: 121.2
C4-C5-C19: 99.6
C6-C5-C19: 109.7
C5-C6-C7: 107.2
C6-C7-N8: 115.0
C7-N8-C9: 115.4
N8-C9-C10: 111.4
N8-C9-C19: 108.7
C10-C9-C19: 113.1